**Bonds broken and formed (computed, isolated molecules, 298.15 K, bond dissociation enthalpies in kcal/mol, from a machine-learned potential, ±0.4 kcal/mol)**

NC(=S)CCCl + hydrogen fluoride, F → NC(=S)CC(F)Cl + hydrogen, [H][H]
Broken: C-H in NC(=S)CCCl 97.8, F-H in hydrogen fluoride, F 136.3
Formed: C-F in NC(=S)CC(F)Cl 111.4, H-H in hydrogen, [H][H] 104.1
ΔH = 234.1 - 215.5 = 18.6 kcal/mol